Proton affinities (computed, gas phase, 298.15 K, from a machine-learned potential, ±0.5 kcal/mol)

**CC#CC(C)=NO**

ion formed: atom, proton affinity (kcal/mol)
CC#CC(C)=[NH+]O: N, 212.0
CC#CC(C)=N[OH2+]: O, 187.0

**C=CCC(=O)C(C)=O**

C=CCC(=[OH+])C(C)=O: O, 191.7
C=CCC(=O)C(C)=[OH+]: O, 191.0

**O=C(O)C(O)C(=O)CO**

O=C(CO)C(O)C(O)=[OH+]: O, 197.0
O=C(O)C(O)C(=[OH+])CO: O, 189.6
O=C(O)C(O)C(=O)C[OH2+]: O, 189.0
O=C(O)C([OH2+])C(=O)CO: O, 186.3

**C=CN1C=CNC=C1**

C=C[NH+]1C=CNC=C1: N, 218.5

**OCc1cccc(S)c1**

OCc1cccc([SH2+])c1: S, 192.3
[OH2+]Cc1cccc(S)c1: O, 190.0

**C#CCc1ccncc1**

C#CCc1cc[nH+]cc1: N, 224.6

**O=CC(CO)CO**

O=CC(CO)C[OH2+]: O, 203.1
OCC(C=[OH+])CO: O, 189.7

**O=[N+]([O-])Cc1nnno1**

O=[N+]([O-])Cc1[nH+]nno1: N, 187.1
O=[N+]([O-])Cc1n[nH+]no1: N, 177.0
O=[N+]([O-])Cc1nn[nH+]o1: N, 166.3

**C=CC(=O)CC1CO1**

C=CC(=[OH+])CC1CO1: O, 209.2

**COCSCSC**

C[OH+]CSCSC: O, 206.0
COCSC[SH+]C: S, 205.6
COC[SH+]CSC: S, 198.9

**C#CC1CC(CN)CO1**

C#CC1CC(C[NH3+])CO1: N, 227.2